**Bonds broken and formed, computed (isolated molecules, 298.15 K, bond dissociation enthalpies in kJ/mol, machine-learned potential, ±1.9 kJ/mol)**

CC(C)(C)C(O)Cl + Cl -> CC(C)(C)C(Cl)Cl + O; broken C-O in CC(C)(C)C(O)Cl 403, Cl-H in Cl 431; formed C-Cl in CC(C)(C)C(Cl)Cl 334, O-H in O 496; ΔH 834 - 830 = 4 kJ/mol

COC(=O)C(O)Cl + C -> CCOC(=O)C(O)Cl + [H][H]; broken C-H in COC(=O)C(O)Cl 420, C-H in C 438; formed C-C in CCOC(=O)C(O)Cl 383, H-H in [H][H] 435; ΔH 858 - 818 = 40 kJ/mol

COCC(O)Cl + C -> CC(O)Cl + COC; broken C-C in COCC(O)Cl 355, C-H in C 438; formed C-C in CC(O)Cl 372, C-H in COC 402; ΔH 793 - 774 = 19 kJ/mol